Computed tautomers (gas phase, 298.15 K, from a machine-learned potential, ±0.02 eV)

| tautomer A | tautomer B | ΔH (A to B) (eV) | ΔG (A to B) (eV) |
| --- | --- | --- | --- |
| CS(=O)(=O)C1CC(=C(O)O)OC1=O | CS(=O)(=O)C1CC(C(=O)O)OC1=O | -1.062 | -1.016 |
| CS(=O)(=O)C1=C(O)OC(=C(O)O)C1 | CS(=O)(=O)C1CC(C(=O)O)OC1=O | -1.656 | -1.617 |
| CS(=O)(=O)C1=C(O)OC(C(=O)O)C1 | CS(=O)(=O)C1CC(C(=O)O)OC1=O | -0.635 | -0.648 |